Conformers, calculated (isolated molecules, atoms numbered as in the SMILES, hydrogens last, ±0.004 eV)

**CO[C@H]1C[C@H](C)CC[C@@H]1CCO**

conformer	shape	energy above the lowest (eV)
1	C1-O2-C3-C4 78°; C8-C9-C10-C11 61°; C9-C10-C11-O12 55°; C10-C11-O12-H32 55°; O2 on C3 equatorial; C6 on C5 axial; C10 on C9 equatorial	0.000
2	C1-O2-C3-C4 68°; C8-C9-C10-C11 67°; C9-C10-C11-O12 175°; C10-C11-O12-H32 177°; O2 on C3 axial; C6 on C5 equatorial; C10 on C9 axial	0.005
3	C1-O2-C3-C4 80°; C8-C9-C10-C11 64°; C9-C10-C11-O12 177°; C10-C11-O12-H32 -56°; O2 on C3 equatorial; C6 on C5 axial; C10 on C9 equatorial	0.015
4	C1-O2-C3-C4 164°; C8-C9-C10-C11 174°; C9-C10-C11-O12 -170°; C10-C11-O12-H32 -177°; O2 on C3 axial; C6 on C5 equatorial; C10 on C9 axial	0.026
5	C1-O2-C3-C4 154°; C8-C9-C10-C11 170°; C9-C10-C11-O12 78°; C10-C11-O12-H32 177°; O2 on C3 axial; C6 on C5 equatorial; C10 on C9 axial	0.028

**CO[C@H]1C[C@@H](C)CC[C@H]1CCO**

conformer	shape	energy above the lowest (eV)
1	C1-O2-C3-C4 74°; C8-C9-C10-C11 -64°; C9-C10-C11-O12 -176°; C10-C11-O12-H32 56°; O2 on C3 equatorial; C6 on C5 equatorial; C10 on C9 axial	0.000
2	C1-O2-C3-C4 170°; C8-C9-C10-C11 -64°; C9-C10-C11-O12 -173°; C10-C11-O12-H32 -175°; O2 on C3 equatorial; C6 on C5 equatorial; C10 on C9 axial	0.002
3	C1-O2-C3-C4 161°; C8-C9-C10-C11 -153°; C9-C10-C11-O12 172°; C10-C11-O12-H32 68°; O2 on C3 equatorial; C6 on C5 equatorial; C10 on C9 axial	0.019
4	C1-O2-C3-C4 74°; C8-C9-C10-C11 -141°; C9-C10-C11-O12 63°; C10-C11-O12-H32 65°; O2 on C3 equatorial; C6 on C5 equatorial; C10 on C9 axial	0.025
5	C1-O2-C3-C4 75°; C8-C9-C10-C11 83°; C9-C10-C11-O12 79°; C10-C11-O12-H32 -24°; O2 on C3 equatorial; C6 on C5 equatorial; C10 on C9 axial; hydrogen bond O12-H···O2 1.88 Å	0.059

**O[C@H]1CN[C@H]2NCCC[C@@H]21**

conformer	shape	energy above the lowest (eV)
1	H11-O1-C2-C3 -59°; N4 on C5 equatorial; C2 on C10 equatorial	0.000
2	H11-O1-C2-C3 75°; N4 on C5 equatorial; C2 on C10 equatorial	0.003
3	H11-O1-C2-C3 176°; N4 on C5 equatorial; C2 on C10 equatorial	0.078
4	H11-O1-C2-C3 70°; N4 on C5 equatorial; C2 on C10 equatorial	0.084
5	H11-O1-C2-C3 -57°	0.291

**O[C@H]1CN[C@@H]2NCCC[C@H]21**

conformer	shape	energy above the lowest (eV)
1	H11-O1-C2-C3 179°; N4 on C5 equatorial; C2 on C10 equatorial	0.000
2	H11-O1-C2-C3 -54°; N4 on C5 equatorial; C2 on C10 equatorial	0.035
3	H11-O1-C2-C3 -173°; N4 on C5 equatorial; C2 on C10 equatorial	0.062
4	H11-O1-C2-C3 178°; N4 on C5 equatorial; C2 on C10 equatorial	0.148
5	H11-O1-C2-C3 -48°; N4 on C5 equatorial; C2 on C10 equatorial	0.184

**O[C@H]1CN[C@@H]2NCCC[C@@H]21**

conformer	shape	energy above the lowest (eV)
1	H11-O1-C2-C3 75°; N4 on C5 equatorial; C2 on C10 axial	0.000
2	H11-O1-C2-C3 175°; N4 on C5 equatorial; C2 on C10 axial	0.014
3	H11-O1-C2-C3 60°; N4 on C5 axial; C2 on C10 equatorial	0.026
4	H11-O1-C2-C3 -60°; N4 on C5 axial; C2 on C10 equatorial	0.068
5	H11-O1-C2-C3 -38°	0.088

**CCC/C(O)=C/Oc1ccccc1**

conformer	shape	energy above the lowest (eV)
1	C1-C2-C3-C4 -61°; C2-C3-C4-O5 -61°; C3-C4-O5-H21 -179°; C4-C6-O7-C8 129°; C6-O7-C8-C9 -17°	0.000
2	C1-C2-C3-C4 -63°; C2-C3-C4-O5 -61°; C3-C4-O5-H21 179°; C4-C6-O7-C8 -135°; C6-O7-C8-C9 16°	0.009
3	C1-C2-C3-C4 180°; C2-C3-C4-O5 64°; C3-C4-O5-H21 -178°; C4-C6-O7-C8 135°; C6-O7-C8-C9 -20°	0.018
4	C1-C2-C3-C4 -73°; C2-C3-C4-O5 173°; C3-C4-O5-H21 177°; C4-C6-O7-C8 -131°; C6-O7-C8-C9 20°	0.070